Computed bonds broken and formed (gas phase, 298.15 K, bond dissociation enthalpies in kJ/mol, from a machine-learned potential, ±2 kJ/mol)

CN(C)c1ccncn1 + F (hydrogen fluoride) -> Fc1ccncn1 + CNC (dimethylamine); broken C-N in CN(C)c1ccncn1 414, F-H in F (hydrogen fluoride) 570; formed C-F in Fc1ccncn1 527, N-H in CNC (dimethylamine) 393; ΔH 984 - 920 = 64 kJ/mol

CN(C)c1nccc(-c2ccccc2)n1 + Cl (hydrogen chloride) -> CN(CCl)c1nccc(-c2ccccc2)n1 + [H][H] (hydrogen); broken C-H in CN(C)c1nccc(-c2ccccc2)n1 381, Cl-H in Cl (hydrogen chloride) 431; formed C-Cl in CN(CCl)c1nccc(-c2ccccc2)n1 329, H-H in [H][H] (hydrogen) 435; ΔH 812 - 764 = 48 kJ/mol

CN(C)c1nccc(N)n1 + Cl (hydrogen chloride) -> Nc1ccnc(Cl)n1 + CNC (dimethylamine); broken C-N in CN(C)c1nccc(N)n1 428, Cl-H in Cl (hydrogen chloride) 431; formed C-Cl in Nc1ccnc(Cl)n1 391, N-H in CNC (dimethylamine) 393; ΔH 859 - 784 = 75 kJ/mol

COC(=O)c1ccnc(F)n1 + O (water) -> Oc1ccnc(F)n1 + COC=O (methyl formate); broken C-C in COC(=O)c1ccnc(F)n1 416, O-H in O (water) 496; formed C-O in Oc1ccnc(F)n1 492, C-H in COC=O (methyl formate) 416; ΔH 912 - 908 = 4 kJ/mol

COC(=O)c1ccnc(OC(C)=O)n1 + F (hydrogen fluoride) -> CF (fluoromethane) + COC(=O)c1ccnc(OC=O)n1; broken C-C in COC(=O)c1ccnc(OC(C)=O)n1 391, F-H in F (hydrogen fluoride) 570; formed C-F in CF (fluoromethane) 461, C-H in COC(=O)c1ccnc(OC=O)n1 408; ΔH 961 - 869 = 92 kJ/mol

COC(=O)c1ccnc(OC)n1 + C (methane) -> CC (ethane) + COc1nccc(C(=O)O)n1; broken C-O in COC(=O)c1ccnc(OC)n1 370, C-H in C (methane) 438; formed C-C in CC (ethane) 377, O-H in COc1nccc(C(=O)O)n1 474; ΔH 808 - 851 = -43 kJ/mol